## Enthalpies of homolysis (computed, isolated molecules, 298.15 K, some bonds left out, from a machine-learned potential, ±0.5 kcal/mol)

### N#Cc1ccnc(N)c1

bond,radicals formed,enthalpy of homolysis (kcal/mol)
N-H,N#Cc1ccnc([NH])c1 + [H],97.0
C-N,N#Cc1c[c]ncc1 + [NH2],106.6
C-H,N#Cc1c[c]nc(N)c1 + [H],108.1
C-H,N#Cc1[c]c(N)ncc1 + [H],114.6
C-H,N#Cc1[c]cnc(N)c1 + [H],116.4
C-C,[C]#N + Nc1c[c]ccn1,131.7

### N#Cc1ccc(CC(O)(C#N)B(O)O)cc1

bond,radicals formed,enthalpy of homolysis (kcal/mol)
C-C,[CH2]c1ccc(C#N)cc1 + N#C[C](O)B(O)O,56.5
C-O,N#C[C](Cc1ccc(C#N)cc1)B(O)O + [OH],78.9
C-H,N#Cc1ccc([CH]C(O)(C#N)B(O)O)cc1 + [H],89.8
C-B,N#C[C](O)Cc1ccc(C#N)cc1 + O[B]O,90.0
C-C,N#Cc1ccc(C[C](O)B(O)O)cc1 + [C]#N,101.6
C-C,N#Cc1cc[c]cc1 + [CH2]C(O)(C#N)B(O)O,103.8
O-H,N#Cc1ccc(CC([O])(C#N)B(O)O)cc1 + [H],104.4
C-H,N#Cc1c[c]c(CC(O)(C#N)B(O)O)cc1 + [H],113.1
C-H,N#Cc1[c]cc(CC(O)(C#N)B(O)O)cc1 + [H],114.6
C-C,[C]#N + N#CC(O)(Cc1cc[c]cc1)B(O)O,133.6
B-O,N#Cc1ccc(CC(O)([B]O)C#N)cc1 + [OH],152.9

### CC(C)(C)c1ccc(O)s1

bond,radicals formed,enthalpy of homolysis (kcal/mol)
O-H,CC(C)(C)c1ccc([O])s1 + [H],69.1
C-C,[CH3] + C[C](C)c1ccc(O)s1,72.5
C-H,[CH2]C(C)(C)c1ccc(O)s1 + [H],102.4
C-C,C[C](C)C + Oc1cc[c]s1,105.1
C-O,CC(C)(C)c1cc[c]s1 + [OH],110.2
C-H,CC(C)(C)c1[c]cc(O)s1 + [H],114.3
C-H,CC(C)(C)c1c[c]c(O)s1 + [H],116.1